Geometry and vibrations (calculated, gas phase, Å, at the energy minimum):

**C[C@]1(Cc2ccccc2C=O)[C@H](F)[C@H]1/C=N\O, C13H14FNO2**

31
C[C@]1(Cc2ccccc2C=O)[C@H](F)[C@H]1/C=N\O C13H14FNO2
H -1.4339 2.4614 -1.2009
C 2.5254 0.7447 3.0998
H -0.5657 2.2997 0.3194
C -1.3472 -0.0566 -2.1082
H -4.4780 -1.5436 -3.1084
H 0.8622 -0.3322 -2.0584
C 1.1974 1.1122 3.2749
H 3.2869 1.0877 3.7847
H 3.4698 -1.6642 0.1863
N -2.7292 -2.0027 -2.6814
O -3.7276 -1.0218 -2.8181
H -0.8061 0.9526 2.5367
H -2.2304 1.7136 0.1882
H -1.4950 -0.6204 0.9147
H -2.0295 0.6305 -2.5854
C 2.3862 -1.4655 0.1024
C 2.8550 -0.0850 2.0391
H -0.8181 -2.2079 -2.2048
C 1.8850 -0.5372 1.1390
C -0.5621 -0.5504 0.3499
H -0.3533 -1.5315 -0.0626
H 0.9133 1.7440 4.1047
C 0.2261 0.6654 2.3849
H 3.8812 -0.4013 1.8987
C 0.5397 -0.1470 1.2966
C -0.7816 0.4564 -0.7699
O 1.7438 -2.0068 -0.7721
F 0.4103 1.5781 -2.5929
C 0.0726 0.3995 -1.9846
C -1.2825 1.8131 -0.3419
C -1.6150 -1.4846 -2.3301

Frequencies (harmonic, cm-1): 14, 29, 58, 77, 124, 130, 150, 168, 192, 225, 232, 252, 274, 303, 349, 365, 401, 407, 427, 448, 466, 504, 556, 575, 636, 670, 691, 718, 756, 767, 793, 853, 878, 900, 919, 925, 933, 972, 987, 992, 1009, 1023, 1065, 1073, 1088, 1112, 1128, 1139, 1179, 1180, 1193, 1218, 1224, 1260, 1299, 1318, 1333, 1340, 1352, 1370, 1393, 1424, 1441, 1475, 1484, 1486, 1500, 1517, 1527, 1619, 1649, 1705, 1746, 2929, 3038, 3043, 3108, 3140, 3153, 3171, 3174, 3177, 3195, 3204, 3211, 3214, 3849
Zero-point energy: 650 kJ/mol
Entropy at 298.15 K (vibrations below 60 cm^-1 counted as 60): 530.8 J/(mol K)
Rotational constants (GHz): 0.824, 0.279, 0.262

**C[C@]1(Cc2ccccc2C=O)[C@@H](F)[C@@H]1/C=N/O, C13H14FNO2**

31
C[C@]1(Cc2ccccc2C=O)[C@@H](F)[C@@H]1/C=N/O C13H14FNO2
C 1.9265 -0.6464 -2.3097
O -5.1391 2.2512 -0.8949
H -1.5331 2.4441 0.6268
F -0.7353 0.9560 2.5695
C -1.9315 1.4466 0.4966
C 1.9767 -0.4263 1.4833
C -1.2754 -0.7861 -0.6970
H -5.4380 3.1292 -1.1400
H 0.7003 1.7237 0.6905
C -3.2923 1.4065 -0.0498
C -1.4755 0.4606 1.5281
O 1.0492 0.0314 -2.7968
C 2.2186 -0.8297 -0.8701
C 3.5645 -2.0729 0.7220
H 4.3216 -2.8152 0.9283
H -1.3129 -0.4934 -1.7450
H -3.8276 0.4659 -0.1508
H -2.1429 -0.3234 1.8591
C 3.2002 -1.7841 -0.5835
H 3.2191 -1.5885 2.7847
H 2.6054 -1.2218 -2.9660
H 1.5040 0.1076 2.2963
H -2.2501 -1.1794 -0.4117
H -0.5511 -1.5946 -0.5947
C 2.9448 -1.3857 1.7590
H 3.6762 -2.3030 -1.4063
N -3.8460 2.4978 -0.4080
C 1.5913 -0.1277 0.1764
C -0.8764 0.3846 0.1673
H 0.5984 1.3469 -1.0312
C 0.5300 0.9260 -0.0325

Frequencies (harmonic, cm-1): 35, 43, 58, 87, 97, 121, 144, 162, 195, 209, 222, 264, 276, 289, 333, 358, 383, 397, 405, 426, 442, 470, 522, 563, 610, 631, 668, 718, 760, 766, 808, 842, 878, 903, 928, 951, 965, 975, 984, 1005, 1012, 1021, 1056, 1067, 1086, 1106, 1133, 1135, 1180, 1195, 1205, 1220, 1226, 1254, 1288, 1304, 1326, 1342, 1354, 1364, 1427, 1437, 1439, 1482, 1485, 1487, 1498, 1519, 1530, 1621, 1650, 1695, 1752, 2918, 3041, 3070, 3112, 3126, 3130, 3143, 3170, 3172, 3178, 3186, 3199, 3209, 3846
Zero-point energy: 648 kJ/mol
Entropy at 298.15 K (vibrations below 60 cm^-1 counted as 60): 537.6 J/(mol K)
Rotational constants (GHz): 0.899, 0.255, 0.212

**CC(=O)O[C@H]1C[C@@H](C=O)CC[C@H]1C(N)=O, C10H15NO4**

30
CC(=O)O[C@H]1C[C@@H](C=O)CC[C@H]1C(N)=O C10H15NO4
N -0.6387 -2.2007 1.7466
H -1.1745 1.2405 -0.5287
H 1.7065 -1.3271 -1.6966
C -0.3970 0.6616 -0.0256
H -1.2150 -0.7295 -2.3139
H -0.8761 0.6047 3.9415
C -0.7028 -0.8244 -0.2429
C 1.1455 0.7271 -2.0004
H 1.1026 2.1398 -0.3537
H -1.7624 -0.9686 -0.0386
H 3.3473 0.5987 -1.8793
H -2.4473 1.4417 3.8917
H 1.0051 -1.0022 -3.2843
C 0.9283 -0.7716 -2.2209
C -0.4394 -1.2035 -1.7065
H 1.7286 0.5405 0.0688
H 0.4436 1.3055 -2.6061
C 2.5341 1.1013 -2.4390
O -0.4178 1.0074 1.3757
O -2.6476 0.7159 1.4441
H -0.1751 -2.7862 2.4172
C -1.6108 0.9990 1.9923
O 2.7900 1.8762 -3.3283
H -0.5617 -2.2807 -1.8239
C 0.0940 -1.6773 0.7293
H -1.6295 -2.0648 1.8053
H -0.9319 2.3112 3.5294
C 0.9757 1.0691 -0.5190
C -1.4660 1.3685 3.4375
O 1.2924 -1.8720 0.6283

Frequencies (harmonic, cm-1): 43, 46, 54, 61, 64, 87, 121, 174, 189, 216, 221, 250, 270, 302, 310, 366, 387, 449, 470, 490, 525, 589, 601, 620, 678, 700, 776, 808, 826, 885, 910, 951, 968, 975, 994, 1003, 1066, 1072, 1078, 1092, 1115, 1119, 1152, 1158, 1194, 1238, 1274, 1280, 1291, 1316, 1324, 1335, 1367, 1371, 1385, 1396, 1405, 1419, 1420, 1466, 1480, 1487, 1487, 1493, 1502, 1628, 1758, 1779, 1788, 2904, 3031, 3047, 3050, 3051, 3057, 3065, 3085, 3092, 3103, 3107, 3141, 3182, 3601, 3743
Zero-point energy: 654 kJ/mol
Entropy at 298.15 K (vibrations below 60 cm^-1 counted as 60): 531.7 J/(mol K)
Rotational constants (GHz): 0.971, 0.393, 0.334

**CP(C)[C@H]1N[C@H]1CF, C5H11FNP**

19
CP(C)[C@H]1N[C@H]1CF C5H11FNP
H 0.7363 -1.8474 1.4910
H 2.4106 0.6710 0.9453
H 2.3892 -1.5621 2.0937
C 0.2999 0.6208 0.3631
H -2.0300 1.6811 -0.9244
H 0.4492 -1.0661 -2.1285
H -0.2782 0.5292 -2.4226
C 1.5002 0.0962 1.0617
N 0.4104 0.6946 1.8373
H -1.2301 -0.9479 -2.6591
C 1.6902 -1.3700 1.2810
C -2.3478 0.7849 -0.3886
H 0.6611 1.6359 2.1144
H -2.6536 1.0595 0.6201
C -0.4635 -0.4778 -2.0441
F 2.2228 -1.9392 0.1279
P -1.0108 -0.4701 -0.2915
H -3.2099 0.3562 -0.8982
H 0.4541 1.5511 -0.1785

Frequencies (harmonic, cm-1): 41, 63, 131, 175, 200, 205, 226, 266, 298, 344, 447, 519, 684, 707, 731, 804, 828, 885, 915, 930, 949, 968, 1001, 1021, 1061, 1131, 1163, 1229, 1249, 1294, 1315, 1328, 1354, 1396, 1468, 1469, 1477, 1479, 1483, 1518, 3023, 3025, 3073, 3094, 3111, 3113, 3129, 3130, 3136, 3157, 3523
Zero-point energy: 414 kJ/mol
Entropy at 298.15 K (vibrations below 60 cm^-1 counted as 60): 410.9 J/(mol K)
Rotational constants (GHz): 2.522, 1.203, 0.926

**O=C[C@H]1CCC[C@H]1C=O, C7H10O2**

19
O=C[C@H]1CCC[C@H]1C=O C7H10O2
C 0.7912 1.3766 -1.5671
H -0.4006 -2.6296 0.4759
O -1.6830 1.4164 -0.4838
H -1.6182 1.7116 1.5016
C 0.8620 0.2749 -0.5340
H 0.8944 -1.0850 1.8453
H -0.7551 -0.6552 2.2882
H 0.8212 1.3131 1.4101
C -0.0510 -0.7048 1.4570
H -0.4552 -0.9200 -1.7887
C -1.1303 1.3295 0.5874
H 0.3650 1.1068 -2.5484
C 0.2002 0.6607 0.7958
C 0.2195 -1.0635 -0.9451
O 1.2025 2.4914 -1.3550
H -1.6193 -1.4097 0.1534
C -0.5505 -1.5676 0.2939
H 0.9812 -1.7764 -1.2551
H 1.9259 0.1308 -0.3313

Frequencies (harmonic, cm-1): 61, 76, 120, 173, 210, 218, 336, 401, 469, 594, 651, 739, 793, 826, 874, 912, 936, 957, 984, 1004, 1038, 1054, 1102, 1158, 1179, 1196, 1248, 1264, 1276, 1312, 1333, 1342, 1361, 1385, 1409, 1416, 1496, 1498, 1518, 1766, 1774, 2936, 2945, 3048, 3051, 3060, 3068, 3086, 3098, 3104, 3124
Zero-point energy: 419 kJ/mol
Entropy at 298.15 K (vibrations below 60 cm^-1 counted as 60): 388.1 J/(mol K)
Rotational constants (GHz): 2.506, 1.494, 1.250